# Reaction enthalpies from bond strengths (calculated, gas phase, 298.15 K, bond dissociation enthalpies in kcal/mol, ±0.5 kcal/mol)

CC(C)(C)CN=[N+]=[N-] + bromine (BrBr) → bromomethane (CBr) + CC(C)(Br)CN=[N+]=[N-]: ΔH -6.5 kcal/mol
  broken: C-C in CC(C)(C)CN=[N+]=[N-] 88.2, Br-Br in bromine (BrBr) 46.0
  formed: C-Br in bromomethane (CBr) 70.2, C-Br in CC(C)(Br)CN=[N+]=[N-] 70.5

CC(C)CN=[N+]=[N-] + hydrogen peroxide (OO) → water (O) + CC(C)(O)CN=[N+]=[N-]: ΔH -68.5 kcal/mol
  broken: H-C in CC(C)CN=[N+]=[N-] 97.5, O-O in hydrogen peroxide (OO) 50.1
  formed: H-O in water (O) 118.6, C-O in CC(C)(O)CN=[N+]=[N-] 97.5

CN(C)CN=[N+]=[N-] + water (O) → [N-]=[N+]=NCO + dimethylamine (CNC): ΔH 9.6 kcal/mol
  broken: C-N in CN(C)CN=[N+]=[N-] 74.1, O-H in water (O) 118.6
  formed: C-O in [N-]=[N+]=NCO 89.3, N-H in dimethylamine (CNC) 93.8

COCCN=[N+]=[N-] + chlorine (ClCl) → hydrogen chloride (Cl) + [N-]=[N+]=NCCOCCl: ΔH -32.1 kcal/mol
  broken: H-C in COCCN=[N+]=[N-] 96.8, Cl-Cl in chlorine (ClCl) 57.8
  formed: H-Cl in hydrogen chloride (Cl) 103.0, C-Cl in [N-]=[N+]=NCCOCCl 83.7

COc1ccc(CN=[N+]=[N-])cc1 + chlorine (ClCl) → COc1ccc(CN=[N+]=[N-])cc1Cl + hydrogen chloride (Cl): ΔH -27.2 kcal/mol
  broken: C-H in COc1ccc(CN=[N+]=[N-])cc1 114.2, Cl-Cl in chlorine (ClCl) 57.8
  formed: C-Cl in COc1ccc(CN=[N+]=[N-])cc1Cl 96.2, H-Cl in hydrogen chloride (Cl) 103.0

CS(=O)CN=[N+]=[N-] + hydrogen chloride (Cl) → CS(=O)C(Cl)N=[N+]=[N-] + hydrogen ([H][H]): ΔH 16.7 kcal/mol
  broken: C-H in CS(=O)CN=[N+]=[N-] 92.0, Cl-H in hydrogen chloride (Cl) 103.0
  formed: C-Cl in CS(=O)C(Cl)N=[N+]=[N-] 74.2, H-H in hydrogen ([H][H]) 104.1